**Proton affinities, computed (isolated molecules, 298.15 K, ±0.4 kcal/mol)**

**O=C(CF)CC(F)(F)F**

{"ion_formed": "[OH+]=C(CF)CC(F)(F)F", "atom": "O", "proton_affinity_kcal_per_mol": 181.2}

**C#CC=CCCN**

{"ion_formed": "C#CC=CCC[NH3+]", "atom": "N", "proton_affinity_kcal_per_mol": 224.0}

**ClCCOC1CN1**

{"ion_formed": "ClCCOC1C[NH2+]1", "atom": "N", "proton_affinity_kcal_per_mol": 222.4}
{"ion_formed": "ClCC[OH+]C1CN1", "atom": "O", "proton_affinity_kcal_per_mol": 194.3}